**Geometry of CNc1[nH]nnc1C(=O)Oc1cc(Br)ccn1, C9H8BrN5O2, calculated (isolated molecules, Å, at the energy minimum)**

Rotational constants (GHz): 0.927, 0.128, 0.128

25
CNc1[nH]nnc1C(=O)Oc1cc(Br)ccn1
C -2.578 1.810 3.132
N -1.933 1.029 2.100
C -1.007 0.098 2.407
N -0.810 -0.449 3.619
N 0.185 -1.401 3.579
N 0.612 -1.451 2.369
C -0.079 -0.553 1.603
C 0.103 -0.258 0.203
O -0.540 0.587 -0.383
O 1.042 -1.029 -0.393
C 1.344 -0.699 -1.702
C 0.859 -1.530 -2.703
C 1.232 -1.214 -3.997
Br 0.633 -2.275 -5.430
C 2.047 -0.116 -4.240
C 2.459 0.628 -3.144
N 2.120 0.348 -1.882
H -3.246 2.523 2.661
H -1.862 2.357 3.751
H -3.181 1.167 3.774
H -1.804 1.421 1.180
H -1.274 -0.259 4.488
H 0.230 -2.373 -2.468
H 2.351 0.148 -5.241
H 3.097 1.490 -3.283